Computed bond dissociation enthalpy by substituent (isolated molecules, 298.15 K, from a machine-learned potential, ±1.8 kJ/mol)

{"substituent": "silyl", "molecule": "NCC(C=O)C[SiH3]", "product": "NCC([C]=O)C[SiH3] + [H]", "bond_dissociation_enthalpy_kj_per_mol": 375.9}
{"substituent": "tert-butyl", "molecule": "CC(C)(C)CC(C=O)CN", "product": "CC(C)(C)CC([C]=O)CN + [H]", "bond_dissociation_enthalpy_kj_per_mol": 372.9}
{"substituent": "carboxymethyl", "molecule": "NCC(C=O)CCC(=O)O", "product": "NCC([C]=O)CCC(=O)O + [H]", "bond_dissociation_enthalpy_kj_per_mol": 375.6}
{"substituent": "cyclopropyl", "molecule": "NCC(C=O)CC1CC1", "product": "NCC([C]=O)CC1CC1 + [H]", "bond_dissociation_enthalpy_kj_per_mol": 373.7}
{"substituent": "H", "molecule": "CC(C=O)CN", "product": "CC([C]=O)CN + [H]", "bond_dissociation_enthalpy_kj_per_mol": 374.7}
{"substituent": "trifluoromethoxy", "molecule": "NCC(C=O)COC(F)(F)F", "product": "NCC([C]=O)COC(F)(F)F + [H]", "bond_dissociation_enthalpy_kj_per_mol": 377.4}
{"substituent": "mercapto", "molecule": "NCC(C=O)CS", "product": "NCC([C]=O)CS + [H]", "bond_dissociation_enthalpy_kj_per_mol": 374.3}
{"substituent": "2-thienyl", "molecule": "NCC(C=O)Cc1cccs1", "product": "NCC([C]=O)Cc1cccs1 + [H]", "bond_dissociation_enthalpy_kj_per_mol": 374.5}